# Proton affinities of COC1NC1C(=O)O (computed, gas phase, 298.15 K, from a machine-learned potential, ±1.9 kJ/mol)

ion formed: atom, proton affinity (kJ/mol)
COC1[NH2+]C1C(=O)O: N, 897
COC1NC1C(O)=[OH+]: O, 847